Acidities of CSC(C)COC(C)=O, computed (isolated molecules, 298.15 K, from a machine-learned potential, ±0.5 kcal/mol)

ion formed: atom, deprotonation enthalpy (kcal/mol)
- [CH2-]C(=O)OCC(C)SC: C, 367.0